Tautomeric equilibria, computed (gas phase, 298.15 K, ±0.5 kcal/mol)

tautomer A	tautomer B	ΔH (A to B) (kcal/mol)	ΔG (A to B) (kcal/mol)	B at equilibrium (%)
CC(=O)Nc1cocc1C	CC(O)=Nc1cocc1C	11.1	11.6	<1
CC(=O)Nc1cocc1C	C=C(O)Nc1cocc1C	25.1	25.7	<1
CC(=O)Nc1cocc1C(C)=O	C=C(O)c1cocc1N=C(C)O	27.3	28.6	<1
CC(=O)Nc1cocc1C(C)=O	C=C(O)Nc1cocc1C(C)=O	26.9	27.2	<1
CC(=O)Nc1cocc1C(C)=O	CC(=O)c1cocc1N=C(C)O	16.3	16.9	<1
CC(=O)Nc1cocc1C(C)=O	C=C(O)Nc1cocc1C(=C)O	42.5	43.3	<1
CC(=O)Nc1cocc1C(C)C	CC(O)=Nc1cocc1C(C)C	10.9	11.5	<1
CC(=O)Nc1cocc1C(C)C	C=C(O)Nc1cocc1C(C)C	26.0	26.5	<1
CC(=O)Nc1cocc1C(F)(F)F	C=C(O)Nc1cocc1C(F)(F)F	24.5	24.8	<1